Reaction enthalpies from bond strengths, calculated (gas phase, 298.15 K, bond dissociation enthalpies in kJ/mol, from a machine-learned potential, ±2 kJ/mol):

CSc1cscn1 + BrBr (bromine) → CSc1csc(Br)n1 + Br (hydrogen bromide); broken C-H in CSc1cscn1 466, Br-Br in BrBr (bromine) 192; formed C-Br in CSc1csc(Br)n1 327, H-Br in Br (hydrogen bromide) 365; ΔH 658 - 692 = -34 kJ/mol

CSc1nc(Br)cs1 + O (water) → Oc1nc(Br)cs1 + CS (methanethiol); broken C-S in CSc1nc(Br)cs1 369, O-H in O (water) 496; formed C-O in Oc1nc(Br)cs1 477, S-H in CS (methanethiol) 360; ΔH 865 - 837 = 28 kJ/mol

CSc1nc(N)cs1 + F (hydrogen fluoride) → NF + CSc1nccs1; broken N-C in CSc1nc(N)cs1 447, F-H in F (hydrogen fluoride) 570; formed N-F in NF 292, C-H in CSc1nccs1 478; ΔH 1017 - 770 = 247 kJ/mol

CSc1nc(S)cs1 + F (hydrogen fluoride) → CF (fluoromethane) + Sc1csc(S)n1; broken C-S in CSc1nc(S)cs1 278, F-H in F (hydrogen fluoride) 570; formed C-F in CF (fluoromethane) 461, S-H in Sc1csc(S)n1 326; ΔH 848 - 787 = 61 kJ/mol

Cc1csc(CO)n1 + F (hydrogen fluoride) → OCF + Cc1cscn1; broken C-C in Cc1csc(CO)n1 420, F-H in F (hydrogen fluoride) 570; formed C-F in OCF 488, C-H in Cc1cscn1 466; ΔH 990 - 954 = 36 kJ/mol